**Computed conformers (gas phase, atoms numbered as in the SMILES, hydrogens last, from a machine-learned potential, ±0.1 kcal/mol)**

O=C1NC(=O)[C@H](c2ccc(Cl)cc2)[C@@H]1CCO

conformer: shape | ΔE (kcal/mol)
- 1: C4-C6-C7-C8 -24°; C6-C14-C15-C16 -168°; C14-C15-C16-O17 -46°; C15-C16-O17-H29 84°; hydrogen bond O17-H···O1 2.17 Å | 0.00
- 2: C4-C6-C7-C8 -60°; C6-C14-C15-C16 77°; C14-C15-C16-O17 -57°; C15-C16-O17-H29 -62° | 0.61
- 3: C4-C6-C7-C8 -58°; C6-C14-C15-C16 67°; C14-C15-C16-O17 56°; C15-C16-O17-H29 70° | 0.76
- 4: C4-C6-C7-C8 -49°; C6-C14-C15-C16 163°; C14-C15-C16-O17 -62°; C15-C16-O17-H29 173° | 1.03
- 5: C4-C6-C7-C8 157°; C6-C14-C15-C16 174°; C14-C15-C16-O17 -64°; C15-C16-O17-H29 166° | 1.23

CN(CF)[C@H]1[C@H](OCCBr)CCC[C@H]1C(F)(F)F

- 1: C1-N2-C3-F4 73°; C1-N2-C5-C6 -51°; C5-C6-O7-C8 114°; C6-O7-C8-C9 -68°; O7-C8-C9-Br10 -61°; N2 on C5 axial; O7 on C6 axial; C15 on C14 equatorial | 0.00
- 2: C1-N2-C3-F4 71°; C1-N2-C5-C6 -52°; C5-C6-O7-C8 152°; C6-O7-C8-C9 -177°; O7-C8-C9-Br10 65°; N2 on C5 axial; O7 on C6 axial; C15 on C14 equatorial | 1.24
- 3: C1-N2-C3-F4 -65°; C1-N2-C5-C6 149°; C5-C6-O7-C8 88°; C6-O7-C8-C9 -173°; O7-C8-C9-Br10 -178°; N2 on C5 axial; O7 on C6 axial; C15 on C14 equatorial | 2.57
- 4: C1-N2-C3-F4 -82°; C1-N2-C5-C6 -44°; C5-C6-O7-C8 163°; C6-O7-C8-C9 -171°; O7-C8-C9-Br10 -180°; N2 on C5 equatorial; O7 on C6 equatorial; C15 on C14 axial | 2.78
- 5: C1-N2-C3-F4 73°; C1-N2-C5-C6 146°; C5-C6-O7-C8 83°; C6-O7-C8-C9 -160°; O7-C8-C9-Br10 67°; N2 on C5 axial; O7 on C6 axial; C15 on C14 equatorial | 3.27

CN(CF)[C@H]1[C@H](OCCBr)CCC[C@@H]1C(F)(F)F

- 1: C1-N2-C3-F4 61°; C1-N2-C5-C6 -60°; C5-C6-O7-C8 131°; C6-O7-C8-C9 175°; O7-C8-C9-Br10 -68°; N2 on C5 equatorial; O7 on C6 equatorial; C15 on C14 equatorial | 0.00
- 2: C1-N2-C3-F4 -85°; C1-N2-C5-C6 -54°; C5-C6-O7-C8 169°; C6-O7-C8-C9 -167°; O7-C8-C9-Br10 69°; N2 on C5 equatorial; O7 on C6 equatorial; C15 on C14 equatorial | 1.03
- 3: C1-N2-C3-F4 61°; C1-N2-C5-C6 -59°; C5-C6-O7-C8 159°; C6-O7-C8-C9 -88°; O7-C8-C9-Br10 88°; N2 on C5 equatorial; O7 on C6 equatorial; C15 on C14 equatorial | 1.17
- 4: C1-N2-C3-F4 -82°; C1-N2-C5-C6 -58°; C5-C6-O7-C8 164°; C6-O7-C8-C9 -87°; O7-C8-C9-Br10 -178°; N2 on C5 equatorial; O7 on C6 equatorial; C15 on C14 equatorial | 2.38
- 5: C1-N2-C3-F4 82°; C1-N2-C5-C6 148°; C5-C6-O7-C8 -54°; C6-O7-C8-C9 -162°; O7-C8-C9-Br10 70°; N2 on C5 equatorial; O7 on C6 equatorial; C15 on C14 equatorial | 2.92